# Conformers, computed (gas phase, atoms numbered as in the SMILES, hydrogens last, machine-learned potential, ±0.4 kJ/mol)

## CC(=O)OCSSCF

conformer,shape,energy above the lowest (kJ/mol)
1,C1-C2-O4-C5 -175°; C2-O4-C5-S6 75°; O4-C5-S6-S7 72°; C5-S6-S7-C8 -95°; S6-S7-C8-F9 79°,0.00
2,C1-C2-O4-C5 -177°; C2-O4-C5-S6 77°; O4-C5-S6-S7 80°; C5-S6-S7-C8 86°; S6-S7-C8-F9 -74°,0.36
3,C1-C2-O4-C5 -177°; C2-O4-C5-S6 84°; O4-C5-S6-S7 -120°; C5-S6-S7-C8 96°; S6-S7-C8-F9 75°,4.96
4,C1-C2-O4-C5 -175°; C2-O4-C5-S6 102°; O4-C5-S6-S7 -51°; C5-S6-S7-C8 -78°; S6-S7-C8-F9 -74°,5.82
5,C1-C2-O4-C5 -177°; C2-O4-C5-S6 -180°; O4-C5-S6-S7 -73°; C5-S6-S7-C8 -87°; S6-S7-C8-F9 75°,7.17

## CC(=O)OCSSCN(C)C

conformer,shape,energy above the lowest (kJ/mol)
1,C1-C2-O4-C5 -176°; C2-O4-C5-S6 81°; O4-C5-S6-S7 74°; C5-S6-S7-C8 -89°; S6-S7-C8-N9 -91°,0.00
2,C1-C2-O4-C5 -180°; C2-O4-C5-S6 -180°; O4-C5-S6-S7 -72°; C5-S6-S7-C8 89°; S6-S7-C8-N9 94°,4.14
3,C1-C2-O4-C5 -177°; C2-O4-C5-S6 78°; O4-C5-S6-S7 76°; C5-S6-S7-C8 95°; S6-S7-C8-N9 90°,4.33
4,C1-C2-O4-C5 176°; C2-O4-C5-S6 -78°; O4-C5-S6-S7 -75°; C5-S6-S7-C8 -85°; S6-S7-C8-N9 72°,5.18
5,C1-C2-O4-C5 178°; C2-O4-C5-S6 -79°; O4-C5-S6-S7 -83°; C5-S6-S7-C8 88°; S6-S7-C8-N9 -129°,5.21

## CC(=O)OCSSCO

conformer,shape,energy above the lowest (kJ/mol)
1,C1-C2-O4-C5 177°; C2-O4-C5-S6 -105°; O4-C5-S6-S7 60°; C5-S6-S7-C8 80°; S6-S7-C8-O9 -61°; hydrogen bond O9-H···O3 1.96 Å,0.00
2,C1-C2-O4-C5 176°; C2-O4-C5-S6 176°; O4-C5-S6-S7 76°; C5-S6-S7-C8 -89°; S6-S7-C8-O9 79°,3.46
3,C1-C2-O4-C5 -176°; C2-O4-C5-S6 79°; O4-C5-S6-S7 75°; C5-S6-S7-C8 84°; S6-S7-C8-O9 -73°,11.81
4,C1-C2-O4-C5 -173°; C2-O4-C5-S6 103°; O4-C5-S6-S7 -53°; C5-S6-S7-C8 -79°; S6-S7-C8-O9 -60°,11.81
5,C1-C2-O4-C5 -178°; C2-O4-C5-S6 -176°; O4-C5-S6-S7 -73°; C5-S6-S7-C8 86°; S6-S7-C8-O9 60°,13.49